Relaxed molecules, calculated positions (Å). Atoms in the order of the SMILES, hydrogens last

22
C9H8O4S
C 2.135 3.375 -0.410
S 1.722 1.663 -0.376
O 1.910 1.088 -1.673
O 2.317 1.062 0.784
C -0.095 1.717 -0.056
O -0.555 2.616 0.588
C -0.942 0.635 -0.749
O -1.535 0.996 -1.740
C -0.988 -0.716 -0.169
C -0.266 -1.024 0.983
C -0.331 -2.309 1.511
C -1.115 -3.274 0.890
C -1.836 -2.964 -0.264
C -1.774 -1.688 -0.795
H 1.629 3.839 -1.251
H 3.215 3.405 -0.542
H 1.845 3.826 0.533
H 0.358 -0.281 1.462
H 0.230 -2.554 2.401
H -1.163 -4.272 1.301
H -2.441 -3.720 -0.741
H -2.320 -1.420 -1.688

Bonds of each atom but hydrogen, with their lengths:
C1: S2 1.761, H15 1.086, H16 1.088, H17 1.085
S2: C1 1.761, O3 1.431, O4 1.436, C5 1.846
O3: S2 1.431
O4: S2 1.436
C5: S2 1.846, O6 1.198, C7 1.539
O6: C5 1.198
C7: C5 1.539, O8 1.210, C9 1.471
O8: C7 1.210
C9: C7 1.471, C10 1.394, C14 1.398
C10: C9 1.394, C11 1.391, H18 1.082
C11: C10 1.391, C12 1.390, H19 1.080
C12: C11 1.390, C13 1.396, H20 1.080
C13: C12 1.396, C14 1.383, H21 1.079
C14: C9 1.398, C13 1.383, H22 1.080

Double bonds: S2=O3, S2=O4, C5=O6, C7=O8
Aromatic bonds: C9:C10, C9:C14, C10:C11, C11:C12, C12:C13, C13:C14

SMILES: CS(=O)(=O)C(=O)C(=O)c1ccccc1


21
C10H8O2S
C 1.077 3.147 3.131
C 0.607 3.060 2.025
C 0.034 2.918 0.691
C -0.268 1.464 0.311
O -1.363 1.185 -0.139
C 0.845 0.537 0.503
C 0.987 -0.700 -0.026
O 2.204 -1.282 0.159
C 0.036 -1.484 -0.809
C -1.320 -1.630 -0.673
C -1.864 -2.567 -1.586
C -0.917 -3.118 -2.403
S 0.640 -2.501 -2.077
H 1.489 3.230 4.106
H 0.733 3.320 -0.046
H -0.899 3.472 0.610
H 1.694 0.904 1.062
H 2.145 -2.217 -0.061
H -1.893 -1.081 0.053
H -2.911 -2.820 -1.637
H -1.054 -3.837 -3.193

Bonds of each atom but hydrogen, with their lengths:
C1: C2 1.205, H14 1.062
C2: C1 1.205, C3 1.459
C3: C2 1.459, C4 1.533, H15 1.092, H16 1.088
C4: C3 1.533, O5 1.216, C6 1.461
O5: C4 1.216
C6: C4 1.461, C7 1.353, H17 1.081
C7: C6 1.353, O8 1.362, C9 1.460
O8: C7 1.362, H18 0.962
C9: C7 1.460, C10 1.371, S13 1.734
C10: C9 1.371, C11 1.417, H19 1.076
C11: C10 1.417, C12 1.367, H20 1.078
C12: C11 1.367, S13 1.706, H21 1.077
S13: C9 1.734, C12 1.706

Double bonds: C4=O5, C6=C7
Triple bond: C1#C2
Aromatic bonds: C9:C10, C9:S13, C10:C11, C11:C12, C12:S13

C6=C7 E: C4 and O8 on opposite sides

SMILES: C#CCC(=O)/C=C(/O)c1cccs1